Isomers of C14H13ClN2O4 (calculated, gas phase, 298.15 K, machine-learned potential, ±0.013 eV)

| isomer | enthalpy above the lowest of these (eV) |
| --- | --- |
| COC(=O)c1cc(OC)cc(/C=N/c2cocc2N)c1Cl | 0.000 |
| COC(=O)c1cc(OC)cc(/C=N\c2cocc2N)c1Cl | 0.175 |